**Computed conformers (isolated molecules, atoms numbered as in the SMILES, hydrogens last, ±0.4 kJ/mol)**

O=C(/C=C\CF)C[N+](=O)[O-]:

conformer: shape, relative energy (kJ/mol)
1: O1-C2-C3-C4 -2°; C3-C4-C5-F6 -179°; O1-C2-C7-N8 169°; C2-C7-N8-O9 96°, 0.0
2: O1-C2-C3-C4 4°; C3-C4-C5-F6 177°; O1-C2-C7-N8 -156°; C2-C7-N8-O9 77°, 0.1
3: O1-C2-C3-C4 3°; C3-C4-C5-F6 177°; O1-C2-C7-N8 107°; C2-C7-N8-O9 -151°, 5.6
4: O1-C2-C3-C4 -121°; C3-C4-C5-F6 12°; O1-C2-C7-N8 -156°; C2-C7-N8-O9 74°, 12.3

O=C(/C=C\CO)CC1CC1:

1: O1-C2-C3-C4 -17°; C3-C4-C5-O6 69°; C4-C5-O6-H15 -71°; O1-C2-C7-C8 6°; C2-C7-C8-C9 159°; hydrogen bond O6-H···O1 1.96 Å, 0.0
2: O1-C2-C3-C4 17°; C3-C4-C5-O6 -68°; C4-C5-O6-H15 71°; O1-C2-C7-C8 98°; C2-C7-C8-C9 90°; hydrogen bond O6-H···O1 1.95 Å, 1.6
3: O1-C2-C3-C4 21°; C3-C4-C5-O6 -72°; C4-C5-O6-H15 70°; O1-C2-C7-C8 -106°; C2-C7-C8-C9 -160°; hydrogen bond O6-H···O1 1.97 Å, 1.7
4: O1-C2-C3-C4 -15°; C3-C4-C5-O6 69°; C4-C5-O6-H15 -71°; O1-C2-C7-C8 110°; C2-C7-C8-C9 160°; hydrogen bond O6-H···O1 1.95 Å, 1.8
5: O1-C2-C3-C4 17°; C3-C4-C5-O6 -69°; C4-C5-O6-H15 71°; O1-C2-C7-C8 84°; C2-C7-C8-C9 -46°; hydrogen bond O6-H···O1 1.96 Å, 5.6

O=C(/C=C/CO)CCc1ccccc1:

1: O1-C2-C3-C4 -8°; C3-C4-C5-O6 6°; C4-C5-O6-H19 59°; O1-C2-C7-C8 92°; C2-C7-C8-C9 59°, 0.0
2: O1-C2-C3-C4 -165°; C3-C4-C5-O6 0°; C4-C5-O6-H19 -64°; O1-C2-C7-C8 73°; C2-C7-C8-C9 67°, 2.9
3: O1-C2-C3-C4 -179°; C3-C4-C5-O6 -2°; C4-C5-O6-H19 -64°; O1-C2-C7-C8 -1°; C2-C7-C8-C9 -180°, 4.8
4: O1-C2-C3-C4 -179°; C3-C4-C5-O6 -123°; C4-C5-O6-H19 61°; O1-C2-C7-C8 1°; C2-C7-C8-C9 -180°, 5.3
5: O1-C2-C3-C4 -177°; C3-C4-C5-O6 -4°; C4-C5-O6-H19 -63°; O1-C2-C7-C8 -18°; C2-C7-C8-C9 -75°, 5.3

O=C(/C=C\CO)CCc1ccccc1:

1: O1-C2-C3-C4 -21°; C3-C4-C5-O6 71°; C4-C5-O6-H19 -70°; O1-C2-C7-C8 19°; C2-C7-C8-C9 72°; hydrogen bond O6-H···O1 1.97 Å, 0.0
2: O1-C2-C3-C4 -16°; C3-C4-C5-O6 68°; C4-C5-O6-H19 -71°; O1-C2-C7-C8 1°; C2-C7-C8-C9 180°; hydrogen bond O6-H···O1 1.95 Å, 0.9
3: O1-C2-C3-C4 -24°; C3-C4-C5-O6 71°; C4-C5-O6-H19 -69°; O1-C2-C7-C8 75°; C2-C7-C8-C9 57°; hydrogen bond O6-H···O1 1.96 Å, 1.1
4: O1-C2-C3-C4 -29°; C3-C4-C5-O6 76°; C4-C5-O6-H19 -70°; O1-C2-C7-C8 116°; C2-C7-C8-C9 -55°; hydrogen bond O6-H···O1 2.00 Å, 2.8

O=C(/C=C\CS)CCO:

1: O1-C2-C3-C4 -18°; C3-C4-C5-S6 95°; C4-C5-S6-H14 -69°; O1-C2-C7-C8 5°; C2-C7-C8-O9 -64°; hydrogen bond O9-H···O1 2.16 Å, 0.0
2: O1-C2-C3-C4 13°; C3-C4-C5-S6 118°; C4-C5-S6-H14 66°; O1-C2-C7-C8 -3°; C2-C7-C8-O9 64°; hydrogen bond O9-H···O1 2.17 Å, 6.1
3: O1-C2-C3-C4 -4°; C3-C4-C5-S6 101°; C4-C5-S6-H14 65°; O1-C2-C7-C8 5°; C2-C7-C8-O9 -64°; hydrogen bond O9-H···O1 2.15 Å, 6.3
4: O1-C2-C3-C4 -23°; C3-C4-C5-S6 96°; C4-C5-S6-H14 -69°; O1-C2-C7-C8 -77°; C2-C7-C8-O9 -64°, 11.2
5: O1-C2-C3-C4 -23°; C3-C4-C5-S6 95°; C4-C5-S6-H14 -70°; O1-C2-C7-C8 116°; C2-C7-C8-O9 -53°, 12.7

O=C(/C=C\CS)CCl:

1: O1-C2-C3-C4 -18°; C3-C4-C5-S6 95°; C4-C5-S6-H13 -71°; O1-C2-C7-Cl8 134°, 0.0
2: O1-C2-C3-C4 -15°; C3-C4-C5-S6 93°; C4-C5-S6-H13 -71°; O1-C2-C7-Cl8 -124°, 1.3
3: O1-C2-C3-C4 10°; C3-C4-C5-S6 117°; C4-C5-S6-H13 -64°; O1-C2-C7-Cl8 -129°, 3.2
4: O1-C2-C3-C4 -10°; C3-C4-C5-S6 102°; C4-C5-S6-H13 67°; O1-C2-C7-Cl8 128°, 6.5